## Bond dissociation enthalpies, calculated (gas phase, 298.15 K, from a machine-learned potential, ±2 kJ/mol)

### CC(=O)NCOC(F)(F)F

bond: radicals formed; bond dissociation enthalpy (kJ/mol)
C-F: CC(=O)NCO[C](F)F + fluorine atom, [F]; 534
N-H: CC(=O)[N]COC(F)(F)F + hydrogen atom, [H]; 459
C-O: CC(=O)NC[O] + F[C](F)F; 431
C-H: [CH2]C(=O)NCOC(F)(F)F + hydrogen atom, [H]; 408
C-N: CC([NH])=O + [CH2]OC(F)(F)F; 407
C-H: CC(=O)N[CH]OC(F)(F)F + hydrogen atom, [H]; 405
C-N: acetyl radical, C[C]=O + [NH]COC(F)(F)F; 400
C-O: [CH2]NC(C)=O + [O]C(F)(F)F; 390
C-C: methyl radical, [CH3] + O=[C]NCOC(F)(F)F; 372

### CC(=O)NC[SiH3]

N-H: CC(=O)[N]C[SiH3] + hydrogen atom, [H]; 427
C-H: [CH2]C(=O)NC[SiH3] + hydrogen atom, [H]; 412
C-N: acetyl radical, C[C]=O + [NH]C[SiH3]; 387
Si-H: CC(=O)NC[SiH2] + hydrogen atom, [H]; 386
C-N: CC([NH])=O + [CH2][SiH3]; 376
C-C: methyl radical, [CH3] + O=[C]NC[SiH3]; 370
C-H: CC(=O)N[CH][SiH3] + hydrogen atom, [H]; 368
C-Si: [CH2]NC(C)=O + [SiH3]; 320

### CC(=O)NCc1ccc(C#N)cc1

C-C: CC(=O)NCc1cc[c]cc1 + [C]#N; 561
C-H: CC(=O)NCc1c[c]c(C#N)cc1 + hydrogen atom, [H]; 478
C-H: CC(=O)NCc1[c]cc(C#N)cc1 + hydrogen atom, [H]; 473
N-H: CC(=O)[N]Cc1ccc(C#N)cc1 + hydrogen atom, [H]; 452
C-H: [CH2]C(=O)NCc1ccc(C#N)cc1 + hydrogen atom, [H]; 412
C-C: [CH2]NC(C)=O + N#Cc1cc[c]cc1; 405
C-N: acetyl radical, C[C]=O + N#Cc1ccc(C[NH])cc1; 403
C-C: methyl radical, [CH3] + N#Cc1ccc(CN[C]=O)cc1; 373
C-H: CC(=O)N[CH]c1ccc(C#N)cc1 + hydrogen atom, [H]; 346
C-N: CC([NH])=O + [CH2]c1ccc(C#N)cc1; 345

### CC(=O)NCc1ccc(C)cc1

C-H: CC(=O)NCc1c[c]c(C)cc1 + hydrogen atom, [H]; 470
C-H: CC(=O)NCc1[c]cc(C)cc1 + hydrogen atom, [H]; 470
N-H: CC(=O)[N]Cc1ccc(C)cc1 + hydrogen atom, [H]; 451
C-C: CC(=O)NCc1cc[c]cc1 + methyl radical, [CH3]; 432
C-H: [CH2]C(=O)NCc1ccc(C)cc1 + hydrogen atom, [H]; 412
C-N: acetyl radical, C[C]=O + Cc1ccc(C[NH])cc1; 405
C-C: [CH2]NC(C)=O + Cc1cc[c]cc1; 404
C-H: [CH2]c1ccc(CNC(C)=O)cc1 + hydrogen atom, [H]; 374
C-C: methyl radical, [CH3] + Cc1ccc(CN[C]=O)cc1; 370
C-N: CC([NH])=O + [CH2]c1ccc(C)cc1; 348
C-H: CC(=O)N[CH]c1ccc(C)cc1 + hydrogen atom, [H]; 345

### CC(=O)NCc1ccc(Cl)cc1

C-H: CC(=O)NCc1c[c]c(Cl)cc1 + hydrogen atom, [H]; 478
C-H: CC(=O)NCc1[c]cc(Cl)cc1 + hydrogen atom, [H]; 471
N-H: CC(=O)[N]Cc1ccc(Cl)cc1 + hydrogen atom, [H]; 451
C-H: [CH2]C(=O)NCc1ccc(Cl)cc1 + hydrogen atom, [H]; 412
C-Cl: CC(=O)NCc1cc[c]cc1 + chlorine atom, [Cl]; 406
C-C: [CH2]NC(C)=O + Clc1cc[c]cc1; 406
C-N: acetyl radical, C[C]=O + [NH]Cc1ccc(Cl)cc1; 404
C-C: methyl radical, [CH3] + O=[C]NCc1ccc(Cl)cc1; 372
C-N: CC([NH])=O + [CH2]c1ccc(Cl)cc1; 348
C-H: CC(=O)N[CH]c1ccc(Cl)cc1 + hydrogen atom, [H]; 345

### CC(=O)NCc1ccc(F)cc1

C-F: CC(=O)NCc1cc[c]cc1 + fluorine atom, [F]; 530
C-H: CC(=O)NCc1c[c]c(F)cc1 + hydrogen atom, [H]; 481
C-H: CC(=O)NCc1[c]cc(F)cc1 + hydrogen atom, [H]; 471
N-H: CC(=O)[N]Cc1ccc(F)cc1 + hydrogen atom, [H]; 451
C-H: [CH2]C(=O)NCc1ccc(F)cc1 + hydrogen atom, [H]; 412
C-C: [CH2]NC(C)=O + Fc1cc[c]cc1; 406
C-N: acetyl radical, C[C]=O + [NH]Cc1ccc(F)cc1; 405
C-C: methyl radical, [CH3] + O=[C]NCc1ccc(F)cc1; 371
C-N: CC([NH])=O + [CH2]c1ccc(F)cc1; 349
C-H: CC(=O)N[CH]c1ccc(F)cc1 + hydrogen atom, [H]; 348

### CC(=O)NCc1ccco1

C-H: CC(=O)NCc1[c]cco1 + hydrogen atom, [H]; 505
C-H: CC(=O)NCc1c[c]co1 + hydrogen atom, [H]; 501
C-H: CC(=O)NCc1cc[c]o1 + hydrogen atom, [H]; 501
N-H: CC(=O)[N]Cc1ccco1 + hydrogen atom, [H]; 454
C-C: [CH2]NC(C)=O + [c]1ccco1; 439
C-H: [CH2]C(=O)NCc1ccco1 + hydrogen atom, [H]; 412
C-N: acetyl radical, C[C]=O + [NH]Cc1ccco1; 407
C-C: methyl radical, [CH3] + O=[C]NCc1ccco1; 370
C-N: CC([NH])=O + [CH2]c1ccco1; 333
C-H: CC(=O)N[CH]c1ccco1 + hydrogen atom, [H]; 332

### CC(=O)NCc1cccs1

C-H: CC(=O)NCc1cc[c]s1 + hydrogen atom, [H]; 491
C-H: CC(=O)NCc1c[c]cs1 + hydrogen atom, [H]; 483
C-H: CC(=O)NCc1[c]ccs1 + hydrogen atom, [H]; 482
N-H: CC(=O)[N]Cc1cccs1 + hydrogen atom, [H]; 453
C-C: [CH2]NC(C)=O + [c]1cccs1; 423
C-H: [CH2]C(=O)NCc1cccs1 + hydrogen atom, [H]; 412
C-N: acetyl radical, C[C]=O + [NH]Cc1cccs1; 406
C-C: methyl radical, [CH3] + O=[C]NCc1cccs1; 371
C-N: CC([NH])=O + [CH2]c1cccs1; 336
C-H: CC(=O)N[CH]c1cccs1 + hydrogen atom, [H]; 335